Conformers, computed (isolated molecules, atoms numbered as in the SMILES, hydrogens last, ±0.4 kJ/mol):

**O=C[C@H]1CC[C@H](C(=O)O)CC1**

conformer,shape,ΔE (kJ/mol)
1,O1-C2-C3-C4 -124°; C5-C6-C7-O8 -15°; C6-C7-O9-H19 178°; C2 on C3 equatorial; C7 on C6 equatorial,0.0
2,O1-C2-C3-C4 -132°; C5-C6-C7-O8 3°; C6-C7-O9-H19 -178°; C2 on C3 axial; C7 on C6 axial,2.2
3,O1-C2-C3-C4 122°; C5-C6-C7-O8 -16°; C6-C7-O9-H19 178°; C2 on C3 equatorial; C7 on C6 equatorial,2.7
4,O1-C2-C3-C4 1°; C5-C6-C7-O8 122°; C6-C7-O9-H19 -179°; C2 on C3 equatorial; C7 on C6 equatorial,3.3

**O=C(/C=C/[C@@H](O)[C@@H]1CO1)Oc1ccccc1**

conformer,shape,ΔE (kJ/mol)
1,O1-C2-C3-C4 0°; C3-C4-C5-O6 -1°; C4-C5-O6-H20 165°; C4-C5-C7-C8 -89°; O1-C2-O10-C11 -1°; hydrogen bond O6-H···O9 2.19 Å,0.0
2,O1-C2-C3-C4 178°; C3-C4-C5-O6 -2°; C4-C5-O6-H20 166°; C4-C5-C7-C8 -90°; O1-C2-O10-C11 0°; hydrogen bond O6-H···O9 2.20 Å,3.0
3,O1-C2-C3-C4 -2°; C3-C4-C5-O6 134°; C4-C5-O6-H20 161°; C4-C5-C7-C8 -85°; O1-C2-O10-C11 1°; hydrogen bond O6-H···O9 2.16 Å,3.9
4,O1-C2-C3-C4 175°; C3-C4-C5-O6 134°; C4-C5-O6-H20 162°; C4-C5-C7-C8 -86°; O1-C2-O10-C11 -3°; hydrogen bond O6-H···O9 2.17 Å,5.7